Isomers (computed, isolated molecules, 298.15 K, from a machine-learned potential, ±1 kJ/mol)

C13H13NO4

isomer: ΔH relative to the lowest isomer listed (kJ/mol)
- COC(=O)/C=C(/c1ccc([N+](=O)[O-])cc1)C1CC1: 0.0
- COC(=O)/C=C(\c1ccc([N+](=O)[O-])cc1)C1CC1: 5.3

C6H11FO

- CC(C)(C)[C@@H]1O[C@H]1F: 0.0
- CC(C)(C)[C@@H]1O[C@@H]1F: 8.6